Isomers (computed, isolated molecules, 298.15 K):

**C7H7F3N6O3 (±3 kJ/mol)**

isomer	ΔH relative to the lowest isomer listed (kJ/mol)
NC(=O)O/N=C(/C=O)n1c(N)nc(C(F)(F)F)c1N	0.0
NN(C(=O)C/C=N/OC(F)(F)F)c1[nH]nnc1C=O	206.2

**C15H21F3O4S (±1.4 kJ/mol)**

isomer	ΔH relative to the lowest isomer listed (kJ/mol)
CO[C@H]1CC[C@H](C(C)=O)S[C@@H]1OC(=O)[C@H]1CCC[C@@H]1C(F)(F)F	0.0
CO[C@H]1CC[C@H](C(C)=O)S[C@H]1OC(=O)[C@H]1CCC[C@H]1C(F)(F)F	8.0
CO[C@H]1CC[C@H](C(C)=O)S[C@@H]1OC(=O)[C@@H]1CCC[C@@H]1C(F)(F)F	8.6
CO[C@H]1CC[C@H](C(C)=O)S[C@@H]1OC(=O)[C@H]1CCC[C@H]1C(F)(F)F	14.9

**C9H10ClNO (±0.9 kJ/mol)**

isomer	ΔH relative to the lowest isomer listed (kJ/mol)
N[C@H](O)/C=C/c1ccc(Cl)cc1	0.0
N[C@H](O)/C=C\c1ccc(Cl)cc1	6.6